Calculated isomers (gas phase, 298.15 K)

**C17H31N3 (±4 kJ/mol)**

isomer: enthalpy above the lowest of these (kJ/mol)
C#C[C@@]1(CCC[C@@H]2CC[C@H]2NN)CC[C@H](CC)CNC1: 358.0
CN(C)[C@@]12CCN(/C=C/C3CCCCCC3)C[C@@H]1NC2: 216.0
C1CC[C@@H]2C[C@@H](C[C@H]3CC[C@H]4NCN[C@H]4N3)CC[C@H]2C1: 0.0

**C18H14ClN3O2 (±1.4 kJ/mol)**

Cc1cc(Cl)ccc1/C(=C/c1cn[nH]c1)C(=O)Oc1ccccn1: 14.6
Cc1cc(Cl)ccc1/C(=C\c1cn[nH]c1)C(=O)Oc1ccccn1: 0.0

**C17H24N2O4S (±4 kJ/mol)**

CN(c1ccccc1O)[C@@]12CCCS[C@H]1CCC[C@@H]([N+](=O)[O-])CO2: 345.2
CC(=O)N[C@@H]1c2ocnc2[C@@H]1[C@H]([C@@H]1CS[C@H]2C[C@H]2C1)[C@H](O)CCO: 330.6
COC(=O)[C@@H]1CSCC[C@H]1N(C)c1ccc(/C=N/OCCO)cc1: 230.4
CSc1cc([C@@H](C)[C@@H]2CC[C@H](/C=N/O)CN[C@H]2C(=O)O)ccc1O: 153.3
O=C(Oc1cc(S(=O)(=O)N[C@@]23CCCC[C@H]2CCC3)c[nH]1)C1CC1: 118.3
O=C(N[C@@H]1C[C@H](S(=O)(=O)Nc2ccccc2)CO1)C1CCCCC1: 0.0

**C7H6FNO (±0.8 kJ/mol)**

O/N=C\c1cccc(F)c1: 8.2
O/N=C/c1cccc(F)c1: 0.0